**Deprotonation enthalpies of CCC(=N)C(N)=O (computed, gas phase, 298.15 K, ±1.8 kJ/mol)**

| ion formed | atom | deprotonation enthalpy (kJ/mol) |
| --- | --- | --- |
| CCC(=N)C([NH-])=O | N | 1472 |